Conformers, calculated (gas phase, atoms numbered as in the SMILES, hydrogens last, ±0.1 kcal/mol)

**CS(=O)(=O)c1ccc(S)nn1**

| conformer | shape | energy above the lowest (kcal/mol) |
| --- | --- | --- |
| 1 | C1-S2-C5-C6 -139°; C7-C8-S9-H17 180° | 0.00 |
| 2 | C1-S2-C5-C6 -168°; C7-C8-S9-H17 -1° | 1.70 |

**CCOCS**

| conformer | shape | energy above the lowest (kcal/mol) |
| --- | --- | --- |
| 1 | C1-C2-O3-C4 -180°; C2-O3-C4-S5 71°; O3-C4-S5-H13 70° | 0.00 |
| 2 | C1-C2-O3-C4 -175°; C2-O3-C4-S5 -71°; O3-C4-S5-H13 87° | 0.62 |
| 3 | C1-C2-O3-C4 77°; C2-O3-C4-S5 70°; O3-C4-S5-H13 67° | 1.18 |
| 4 | C1-C2-O3-C4 180°; C2-O3-C4-S5 177°; O3-C4-S5-H13 71° | 2.17 |

**Cn1cnc(S)n1**

| conformer | shape | energy above the lowest (kcal/mol) |
| --- | --- | --- |
| 1 | N4-C5-S6-H12 0° | 0.00 |
| 2 | N4-C5-S6-H12 -180° | 0.07 |

**N#C[C@@H]1CSC[C@@H]1C(=O)O**

| conformer | shape | energy above the lowest (kcal/mol) |
| --- | --- | --- |
| 1 | C6-C7-C8-O9 12°; C7-C8-O10-H17 180° | 0.00 |
| 2 | C6-C7-C8-O9 -147°; C7-C8-O10-H17 179° | 0.21 |
| 3 | C6-C7-C8-O9 59°; C7-C8-O10-H17 -179° | 1.35 |
| 4 | C6-C7-C8-O9 144°; C7-C8-O10-H17 1° | 4.75 |
| 5 | C6-C7-C8-O9 114°; C7-C8-O10-H17 -7°; hydrogen bond O10-H···N1 2.30 Å | 4.95 |

**CC[C@@H](O)CC(=O)COC(F)(F)F**

| conformer | shape | energy above the lowest (kcal/mol) |
| --- | --- | --- |
| 1 | C1-C2-C3-O4 63°; C2-C3-O4-H20 -171°; C2-C3-C5-C6 -180°; C3-C5-C6-O7 0°; C5-C6-C8-O9 14°; hydrogen bond O4-H···O7 2.14 Å | 0.00 |
| 2 | C1-C2-C3-O4 175°; C2-C3-O4-H20 -171°; C2-C3-C5-C6 -178°; C3-C5-C6-O7 0°; C5-C6-C8-O9 15°; hydrogen bond O4-H···O7 2.14 Å | 0.54 |
| 3 | C1-C2-C3-O4 173°; C2-C3-O4-H20 64°; C2-C3-C5-C6 -67°; C3-C5-C6-O7 -8°; C5-C6-C8-O9 -9°; hydrogen bond O4-H···O7 2.13 Å | 1.81 |
| 4 | C1-C2-C3-O4 61°; C2-C3-O4-H20 65°; C2-C3-C5-C6 -170°; C3-C5-C6-O7 117°; C5-C6-C8-O9 -33° | 2.03 |
| 5 | C1-C2-C3-O4 174°; C2-C3-O4-H20 -173°; C2-C3-C5-C6 179°; C3-C5-C6-O7 9°; C5-C6-C8-O9 -175°; hydrogen bond O4-H···O7 2.10 Å | 2.11 |

**C=C/C=C/[C@@H](CC#N)OC=C**

| conformer | shape | energy above the lowest (kcal/mol) |
| --- | --- | --- |
| 1 | C1-C2-C3-C4 180°; C3-C4-C5-C6 109°; C4-C5-C6-C7 -73°; C4-C5-O9-C10 160°; C5-O9-C10-C11 0° | 0.00 |
| 2 | C1-C2-C3-C4 179°; C3-C4-C5-C6 113°; C4-C5-C6-C7 -65°; C4-C5-O9-C10 66°; C5-O9-C10-C11 172° | 0.47 |
| 3 | C1-C2-C3-C4 179°; C3-C4-C5-C6 -123°; C4-C5-C6-C7 -62°; C4-C5-O9-C10 159°; C5-O9-C10-C11 155° | 0.94 |
| 4 | C1-C2-C3-C4 -179°; C3-C4-C5-C6 8°; C4-C5-C6-C7 -70°; C4-C5-O9-C10 79°; C5-O9-C10-C11 0° | 1.10 |
| 5 | C1-C2-C3-C4 179°; C3-C4-C5-C6 106°; C4-C5-C6-C7 -67°; C4-C5-O9-C10 163°; C5-O9-C10-C11 156° | 1.35 |